Electron affinities of radicals (computed, gas phase, 298.15 K, ±2 kJ/mol)

| radical | anion | electron affinity (kJ/mol) |
| --- | --- | --- |
| O=CC1CC[N]CC1 | O=CC1CC[N-]CC1 | 109.7 |
| C#CCCC[CH]C#N | C#CCCC[CH-]C#N | 150.8 |
| Cc1ncnn1CO[C](C(N)=O)N(C)C | Cc1ncnn1CO[C-](C(N)=O)N(C)C | 161.1 |
| O=C[C]1CCNCC1 | O=C[C-]1CCNCC1 | 161.1 |
| O=C([CH]S)C=CCC1CC1 | O=C(C=CCC1CC1)[CH-]S | 182.3 |
| C=C[C](C#N)OCC=CC(F)(F)F | C=C[C-](C#N)OCC=CC(F)(F)F | 182.7 |
| O=C(C=CCC1CC1)C[S] | O=C(C=CCC1CC1)C[S-] | 241.6 |
| [C]#CCCCCC#N | [C-]#CCCCCC#N | 314.0 |
| Cc1ncnn1COC(C([NH])=O)N(C)C | Cc1ncnn1COC(C([NH-])=O)N(C)C | 314.3 |
| COC(=O)c1ccc2ccc(C([O])=O)cc2n1 | COC(=O)c1ccc2ccc(C(=O)[O-])cc2n1 | 373.9 |